Vibrations of C#CC1CCN(C(N)=O)CC1, C8H12N2O, computed (isolated molecules, harmonic):

Frequencies (harmonic, cm-1): 54, 90, 108, 114, 215, 279, 349, 359, 406, 426, 450, 488, 532, 556, 596, 617, 647, 650, 661, 754, 791, 815, 820, 910, 912, 996, 1016, 1047, 1063, 1105, 1119, 1157, 1177, 1213, 1268, 1282, 1327, 1340, 1353, 1365, 1389, 1392, 1418, 1466, 1481, 1485, 1493, 1514, 1633, 1752, 2166, 3041, 3047, 3055, 3056, 3060, 3099, 3105, 3139, 3155, 3461, 3580, 3692
Zero-point energy: 123.1 kcal/mol
Entropy at 298.15 K (vibrations below 60 cm^-1 counted as 60): 417.6 J/(mol K)
Rotational constants (GHz): 2.471, 0.738, 0.664